Conformers, calculated (isolated molecules, atoms numbered as in the SMILES, hydrogens last, ±0.1 kcal/mol):

NC(=O)[C@@]1(NO)C[C@H]1O

conformer,shape,energy above the lowest (kcal/mol)
1,H10-N1-C2-O3 157°; N1-C2-C4-N5 -7°; C2-C4-N5-O6 59°; C4-N5-O6-H13 121°; C7-C8-O9-H17 48°; hydrogen bond N1-H···O6 2.05 Å; hydrogen bond O9-H···O3 1.85 Å,0.00
2,H10-N1-C2-O3 -9°; N1-C2-C4-N5 6°; C2-C4-N5-O6 -56°; C4-N5-O6-H13 -118°; C7-C8-O9-H17 43°; hydrogen bond N1-H···O6 2.03 Å; hydrogen bond O9-H···O3 1.93 Å,0.47
3,H10-N1-C2-O3 -8°; N1-C2-C4-N5 3°; C2-C4-N5-O6 99°; C4-N5-O6-H13 -120°; C7-C8-O9-H17 42°; hydrogen bond O9-H···O3 1.92 Å,1.17
4,H10-N1-C2-O3 6°; N1-C2-C4-N5 -6°; C2-C4-N5-O6 -94°; C4-N5-O6-H13 120°; C7-C8-O9-H17 51°; hydrogen bond O9-H···O3 1.86 Å,1.70
5,H10-N1-C2-O3 8°; N1-C2-C4-N5 158°; C2-C4-N5-O6 -70°; C4-N5-O6-H13 -125°; C7-C8-O9-H17 -71°; hydrogen bond N1-H···O9 1.97 Å,4.49

17
NC(=O)[C@@]1(NO)C[C@H]1O conformer 1, 0.00 kcal/mol
N -1.20 0.98 -1.55
C -1.02 0.68 -0.24
O -1.80 1.06 0.64
C 0.15 -0.19 0.08
N 0.92 -0.79 -0.96
O 1.48 0.24 -1.81
C 0.89 0.14 1.37
C 0.02 -1.06 1.33
O -1.16 -1.15 2.03
H -0.41 0.97 -2.16
H -1.94 1.64 -1.74
H 0.30 -1.29 -1.59
H 2.42 0.09 -1.74
H 0.52 1.00 1.90
H 1.96 0.01 1.33
H 0.51 -2.02 1.24
H -1.65 -0.33 1.86

17
NC(=O)[C@@]1(NO)C[C@H]1O conformer 2, 0.47 kcal/mol
N 0.29 2.04 0.79
C -0.16 1.23 -0.21
O -0.50 1.67 -1.31
C -0.22 -0.23 0.08
N 0.05 -0.74 1.40
O 1.36 -0.31 1.83
C -1.29 -1.01 -0.66
C 0.13 -1.15 -1.08
O 0.59 -0.65 -2.28
H 0.44 2.99 0.53
H 0.87 1.64 1.50
H -0.57 -0.30 2.06
H 1.83 -1.14 1.94
H -1.75 -1.82 -0.11
H -1.93 -0.41 -1.30
H 0.65 -2.05 -0.79
H 0.21 0.23 -2.39

17
NC(=O)[C@@]1(NO)C[C@H]1O conformer 3, 1.17 kcal/mol
N 0.52 1.97 -0.94
C 0.41 1.22 0.18
O 0.67 1.65 1.30
C -0.07 -0.17 -0.03
N -0.28 -0.57 -1.39
O 0.86 -1.31 -1.86
C 0.37 -1.20 1.00
C -1.02 -0.69 1.05
O -1.47 0.14 2.06
H 0.71 2.95 -0.83
H 0.11 1.62 -1.79
H -1.03 -1.25 -1.43
H 1.17 -0.79 -2.60
H 1.06 -0.83 1.75
H 0.56 -2.19 0.62
H -1.81 -1.33 0.69
H -0.77 0.79 2.22

17
NC(=O)[C@@]1(NO)C[C@H]1O conformer 4, 1.70 kcal/mol
N -1.84 -1.29 -0.11
C -0.54 -1.11 -0.44
O 0.06 -1.84 -1.21
C 0.11 0.07 0.20
N -0.76 0.92 0.96
O -1.20 2.00 0.12
C 1.52 -0.18 0.73
C 1.33 0.64 -0.50
O 1.73 0.21 -1.74
H -2.30 -2.11 -0.46
H -2.22 -0.76 0.65
H -0.22 1.39 1.68
H -2.16 1.90 0.12
H 1.89 -1.18 0.60
H 1.79 0.31 1.66
H 1.43 1.71 -0.40
H 1.36 -0.68 -1.86

O=S(=O)(NC#Cc1ccco1)c1ccc(C(F)F)c(Cl)c1

conformer,shape,energy above the lowest (kcal/mol)
1,O1-S2-N4-C5 57°; O1-S2-C12-C13 152°; C14-C15-C16-F17 -16°,0.00
2,O1-S2-N4-C5 -171°; O1-S2-C12-C13 15°; C14-C15-C16-F17 -16°,0.02
3,O1-S2-N4-C5 55°; O1-S2-C12-C13 152°; C14-C15-C16-F17 -102°,0.06
4,O1-S2-N4-C5 54°; O1-S2-C12-C13 -28°; C14-C15-C16-F17 -17°,0.22